# Calculated conformers (isolated molecules, atoms numbered as in the SMILES, hydrogens last, machine-learned potential, ±0.1 kcal/mol)

## OCC[C@@H]1CCC=C[C@@H]1c1ccco1

conformer: shape, relative energy (kcal/mol)
1: H15-O1-C2-C3 62°; O1-C2-C3-C4 56°; C2-C3-C4-C5 -175°; C8-C9-C10-C11 115°, 0.00
2: H15-O1-C2-C3 66°; O1-C2-C3-C4 -63°; C2-C3-C4-C5 -67°; C8-C9-C10-C11 -34°, 0.15
3: H15-O1-C2-C3 -178°; O1-C2-C3-C4 -60°; C2-C3-C4-C5 -67°; C8-C9-C10-C11 119°, 0.39
4: H15-O1-C2-C3 175°; O1-C2-C3-C4 178°; C2-C3-C4-C5 -147°; C8-C9-C10-C11 -21°, 0.75
5: H15-O1-C2-C3 176°; O1-C2-C3-C4 77°; C2-C3-C4-C5 -62°; C8-C9-C10-C11 -12°, 0.79

## OCC[C@@H]1CCC=C[C@H]1c1ccco1

1: H15-O1-C2-C3 -78°; O1-C2-C3-C4 57°; C2-C3-C4-C5 -165°; C8-C9-C10-C11 -97°, 0.00
2: H15-O1-C2-C3 43°; O1-C2-C3-C4 62°; C2-C3-C4-C5 56°; C8-C9-C10-C11 34°, 0.25
3: H15-O1-C2-C3 59°; O1-C2-C3-C4 -177°; C2-C3-C4-C5 -70°; C8-C9-C10-C11 -114°, 1.04
4: H15-O1-C2-C3 175°; O1-C2-C3-C4 174°; C2-C3-C4-C5 -155°; C8-C9-C10-C11 -110°, 1.49
5: H15-O1-C2-C3 -60°; O1-C2-C3-C4 -59°; C2-C3-C4-C5 74°; C8-C9-C10-C11 -111°, 1.98

## S[C@@H]1CCC=C[C@@H]1[C@@H]1CO1

1: H11-S1-C2-C3 72°; C6-C7-C8-C9 146°, 0.00
2: H11-S1-C2-C3 53°; C6-C7-C8-C9 9°, 0.19
3: H11-S1-C2-C3 -66°; C6-C7-C8-C9 139°, 0.39
4: H11-S1-C2-C3 -162°; C6-C7-C8-C9 149°, 1.09
5: H11-S1-C2-C3 -175°; C6-C7-C8-C9 21°, 1.24